# Computed bond dissociation enthalpies (gas phase, 298.15 K, some bonds left out, ±0.4 kcal/mol)

## O=C(O)CC(=O)OO

bond  radicals formed                           bond dissociation enthalpy (kcal/mol)
C-O   O=[C]CC(=O)OO + hydroxyl radical, [OH]    109.5
C-C   O=[C]O + [CH2]C(=O)OO                     85.2
C-O   O=[C]CC(=O)O + [O]O                       81.7
O-O   [O]C(=O)CC(=O)O + hydroxyl radical, [OH]  46.4
O-H   [O]C(=O)CC(=O)OO + hydrogen atom, [H]     111.5
C-H   O=C(O)[CH]C(=O)OO + hydrogen atom, [H]    94.5
O-H   [O]OC(=O)CC(=O)O + hydrogen atom, [H]     96.2

## O=CC1CCOC1

bond  radicals formed                      bond dissociation enthalpy (kcal/mol)
C-C   formyl radical, [CH]=O + [CH]1CCOC1  81.1
C-H   O=[C]C1CCOC1 + hydrogen atom, [H]    89.5
C-H   O=C[C]1CCOC1 + hydrogen atom, [H]    87.5
C-H   O=CC1[CH]COC1 + hydrogen atom, [H]   98.0
C-H   O=CC1C[CH]OC1 + hydrogen atom, [H]   94.1
C-H   O=CC1[CH]OCC1 + hydrogen atom, [H]   92.4